Conformers (computed, isolated molecules, atoms numbered as in the SMILES, hydrogens last, ±0.1 kcal/mol)

CC[C@H](N)[C@H](CCCO/C=N/OC)c1cccc(S)c1C

conformer	shape	ΔE (kcal/mol)
1	C1-C2-C3-N4 64°; C2-C3-N4-H28 180°; C2-C3-C5-C6 -54°; C3-C5-C6-C7 -60°; C5-C6-C7-C8 -169°	0.00
2	C1-C2-C3-N4 -62°; C2-C3-N4-H28 -65°; C2-C3-C5-C6 -170°; C3-C5-C6-C7 171°; C5-C6-C7-C8 172°	1.56
3	C1-C2-C3-N4 -64°; C2-C3-N4-H28 59°; C2-C3-C5-C6 47°; C3-C5-C6-C7 71°; C5-C6-C7-C8 -93°	2.71
4	C1-C2-C3-N4 61°; C2-C3-N4-H28 175°; C2-C3-C5-C6 -58°; C3-C5-C6-C7 100°; C5-C6-C7-C8 177°	2.74
5	C1-C2-C3-N4 53°; C2-C3-N4-H28 176°; C2-C3-C5-C6 -73°; C3-C5-C6-C7 144°; C5-C6-C7-C8 -72°	3.22

CC[C@H](N)[C@H](CCCO/C=N\OC)c1cccc(S)c1C

conformer	shape	ΔE (kcal/mol)
1	C1-C2-C3-N4 67°; C2-C3-N4-H28 177°; C2-C3-C5-C6 -56°; C3-C5-C6-C7 177°; C5-C6-C7-C8 -179°	0.00
2	C1-C2-C3-N4 -59°; C2-C3-N4-H28 -63°; C2-C3-C5-C6 -61°; C3-C5-C6-C7 180°; C5-C6-C7-C8 -178°	1.45
3	C1-C2-C3-N4 -158°; C2-C3-N4-H28 64°; C2-C3-C5-C6 -162°; C3-C5-C6-C7 -178°; C5-C6-C7-C8 -58°	1.51
4	C1-C2-C3-N4 -66°; C2-C3-N4-H28 169°; C2-C3-C5-C6 174°; C3-C5-C6-C7 56°; C5-C6-C7-C8 62°	2.78
5	C1-C2-C3-N4 -173°; C2-C3-N4-H28 -48°; C2-C3-C5-C6 176°; C3-C5-C6-C7 54°; C5-C6-C7-C8 165°	3.23